Reaction enthalpies from bond strengths, calculated (gas phase, 298.15 K, bond dissociation enthalpies in kcal/mol, from a machine-learned potential, ±0.5 kcal/mol)

CCN=CCCO + [H][H] → CCC=NCC + O
Broken: C-O in CCN=CCCO 97.9, H-H in [H][H] 104.1
Formed: C-H in CCC=NCC 102.2, O-H in O 118.6
ΔH = 202.0 - 220.8 = -18.8 kcal/mol

CCN=CCS(C)(=O)=O + CCl → C + CS(=O)(=O)CC=NCCCl
Broken: H-C in CCN=CCS(C)(=O)=O 102.4, C-Cl in CCl 83.6
Formed: H-C in C 104.7, C-Cl in CS(=O)(=O)CC=NCCCl 86.2
ΔH = 186.0 - 190.9 = -4.9 kcal/mol